**Acidities (calculated, gas phase, 298.15 K, ±0.5 kcal/mol)**

CC(=O)OCC(=O)C=C(O)C#N:

ion formed,atom,deprotonation enthalpy (kcal/mol)
CC(=O)OCC(=O)C=C([O-])C#N,O,318.7

CC(=O)CC=CB(O)O:

ion formed,atom,deprotonation enthalpy (kcal/mol)
CC(=O)[CH-]C=CB(O)O,C,341.5
CC(=O)CC=CB([O-])O,O,352.6
[CH2-]C(=O)CC=CB(O)O,C,362.3